# Calculated enthalpies of homolysis (isolated molecules, 298.15 K, some bonds left out, ±0.5 kcal/mol)

## CC(=O)Oc1cccc(CCC(=O)O)c1

| bond | radicals formed | enthalpy of homolysis (kcal/mol) |
| --- | --- | --- |
| C-C | [CH2]c1cccc(OC(C)=O)c1 + [CH2]C(=O)O | 75.9 |
| C-O | acetyl radical, C[C]=O + [O]c1cccc(CCC(=O)O)c1 | 77.4 |
| C-H | CC(=O)Oc1cccc([CH]CC(=O)O)c1 + hydrogen atom, [H] | 91.0 |
| C-C | methyl radical, [CH3] + O=[C]Oc1cccc(CCC(=O)O)c1 | 94.4 |
| C-C | [CH2]Cc1cccc(OC(C)=O)c1 + O=[C]O | 95.0 |
| C-H | CC(=O)Oc1cccc(C[CH]C(=O)O)c1 + hydrogen atom, [H] | 95.7 |
| C-H | [CH2]C(=O)Oc1cccc(CCC(=O)O)c1 + hydrogen atom, [H] | 98.6 |
| C-O | CC([O])=O + O=C(O)CCc1c[c]ccc1 | 101.4 |
| C-C | CC(=O)Oc1c[c]ccc1 + [CH2]CC(=O)O | 104.9 |
| C-O | CC(=O)Oc1cccc(CC[C]=O)c1 + hydroxyl radical, [OH] | 110.6 |
| O-H | CC(=O)Oc1cccc(CCC([O])=O)c1 + hydrogen atom, [H] | 111.1 |
| C-H | CC(=O)Oc1c[c]cc(CCC(=O)O)c1 + hydrogen atom, [H] | 112.9 |
| C-H | CC(=O)Oc1cc[c]c(CCC(=O)O)c1 + hydrogen atom, [H] | 113.3 |
| C-H | CC(=O)Oc1[c]c(CCC(=O)O)ccc1 + hydrogen atom, [H] | 114.5 |
| C-H | CC(=O)Oc1[c]ccc(CCC(=O)O)c1 + hydrogen atom, [H] | 115.0 |

## O=C(CBr)CC1CC1

| bond | radicals formed | enthalpy of homolysis (kcal/mol) |
| --- | --- | --- |
| C-Br | [CH2]C(=O)CC1CC1 + bromine atom, [Br] | 63.1 |
| C-C | O=[C]CBr + [CH2]C1CC1 | 80.5 |
| C-C | O=[C]CC1CC1 + [CH2]Br | 81.3 |
| C-H | O=C([CH]C1CC1)CBr + hydrogen atom, [H] | 87.3 |
| C-H | O=C([CH]Br)CC1CC1 + hydrogen atom, [H] | 91.4 |
| C-C | [CH2]C(=O)CBr + [CH]1CC1 | 92.6 |
| C-H | O=C(CBr)C[C]1CC1 + hydrogen atom, [H] | 106.3 |
| C-H | O=C(CBr)CC1[CH]C1 + hydrogen atom, [H] | 109.0 |

## FC(F)(F)c1cc2ccc(C3CC3)cc2o1

| bond | radicals formed | enthalpy of homolysis (kcal/mol) |
| --- | --- | --- |
| C-H | FC(F)(F)c1cc2ccc([C]3CC3)cc2o1 + hydrogen atom, [H] | 96.9 |
| C-H | FC(F)(F)c1cc2ccc(C3[CH]C3)cc2o1 + hydrogen atom, [H] | 108.3 |
| C-H | FC(F)(F)c1cc2c[c]c(C3CC3)cc2o1 + hydrogen atom, [H] | 112.8 |
| C-C | FC(F)(F)c1cc2cc[c]cc2o1 + [CH]1CC1 | 113.2 |
| C-H | FC(F)(F)c1cc2[c]cc(C3CC3)cc2o1 + hydrogen atom, [H] | 113.6 |
| C-C | F[C](F)F + [c]1cc2ccc(C3CC3)cc2o1 | 115.1 |
| C-H | FC(F)(F)c1cc2ccc(C3CC3)[c]c2o1 + hydrogen atom, [H] | 115.1 |
| C-F | fluorine atom, [F] + F[C](F)c1cc2ccc(C3CC3)cc2o1 | 117.0 |
| C-H | FC(F)(F)c1[c]c2ccc(C3CC3)cc2o1 + hydrogen atom, [H] | 121.1 |

## FC(F)(F)C1CCCC(Br)O1

| bond | radicals formed | enthalpy of homolysis (kcal/mol) |
| --- | --- | --- |
| C-Br | FC(F)(F)C1CCC[CH]O1 + bromine atom, [Br] | 70.8 |
| C-C | F[C](F)F + BrC1CCC[CH]O1 | 96.6 |
| C-H | FC(F)(F)[C]1CCCC(Br)O1 + hydrogen atom, [H] | 97.8 |
| C-H | FC(F)(F)C1CCC[C](Br)O1 + hydrogen atom, [H] | 98.8 |
| C-H | FC(F)(F)C1C[CH]CC(Br)O1 + hydrogen atom, [H] | 100.1 |
| C-H | FC(F)(F)C1[CH]CCC(Br)O1 + hydrogen atom, [H] | 101.1 |
| C-F | fluorine atom, [F] + F[C](F)C1CCCC(Br)O1 | 127.3 |

## C=COCC(=C)[Si](C)(C)C

| bond | radicals formed | enthalpy of homolysis (kcal/mol) |
| --- | --- | --- |
| C-O | C=C[O] + [CH2]C(=C)[Si](C)(C)C | 52.7 |
| C-H | C=CO[CH]C(=C)[Si](C)(C)C + hydrogen atom, [H] | 83.3 |
| C-C | [CH2]OC=C + C=[C][Si](C)(C)C | 90.8 |
| C-Si | C=COCC(=C)[Si](C)C + methyl radical, [CH3] | 91.8 |
| C-Si | C=[C]COC=C + C[Si](C)C | 100.8 |
| C-O | vinyl radical, [CH]=C + C=C(C[O])[Si](C)(C)C | 101.0 |
| C-H | [CH2][Si](C)(C)C(=C)COC=C + hydrogen atom, [H] | 101.4 |
| C-H | [CH]=C(COC=C)[Si](C)(C)C + hydrogen atom, [H] | 107.8 |
| C-H | C=[C]OCC(=C)[Si](C)(C)C + hydrogen atom, [H] | 110.4 |
| C-H | [CH]=COCC(=C)[Si](C)(C)C + hydrogen atom, [H] | 112.8 |

## COCC(C)C(C)C

| bond | radicals formed | enthalpy of homolysis (kcal/mol) |
| --- | --- | --- |
| C-O | methyl radical, [CH3] + CC(C)C(C)C[O] | 83.3 |
| C-C | [CH2]OC + C[CH]C(C)C | 84.2 |
| C-O | methoxy radical, C[O] + [CH2]C(C)C(C)C | 85.7 |
| C-C | C[CH]COC + isopropyl radical, C[CH]C | 85.8 |
| C-C | C[CH]C(C)COC + methyl radical, [CH3] | 87.2 |
| C-C | COC[CH]C(C)C + methyl radical, [CH3] | 88.3 |
| C-H | CO[CH]C(C)C(C)C + hydrogen atom, [H] | 94.9 |
| C-H | [CH2]OCC(C)C(C)C + hydrogen atom, [H] | 96.0 |
| C-H | COCC(C)[C](C)C + hydrogen atom, [H] | 96.1 |
| C-H | COC[C](C)C(C)C + hydrogen atom, [H] | 97.2 |
| C-H | [CH2]C(C)C(C)COC + hydrogen atom, [H] | 101.2 |
| C-H | [CH2]C(COC)C(C)C + hydrogen atom, [H] | 101.2 |

## O=C(CNOCC(=O)c1cnc2cccnc2c1)Nc1nnsn1

| bond | radicals formed | enthalpy of homolysis (kcal/mol) |
| --- | --- | --- |
| C-O | [O]NCC(=O)Nc1nnsn1 + [CH2]C(=O)c1cnc2cccnc2c1 | 54.2 |
| N-O | [NH]CC(=O)Nc1nnsn1 + [O]CC(=O)c1cnc2cccnc2c1 | 59.7 |
| C-N | [CH2]C(=O)Nc1nnsn1 + [NH]OCC(=O)c1cnc2cccnc2c1 | 70.8 |
| N-H | O=C(C[N]OCC(=O)c1cnc2cccnc2c1)Nc1nnsn1 + hydrogen atom, [H] | 83.5 |
| C-C | [CH2]ONCC(=O)Nc1nnsn1 + O=[C]c1cnc2cccnc2c1 | 84.9 |
| C-H | O=C([CH]NOCC(=O)c1cnc2cccnc2c1)Nc1nnsn1 + hydrogen atom, [H] | 86.0 |
| C-H | O=C(CNO[CH]C(=O)c1cnc2cccnc2c1)Nc1nnsn1 + hydrogen atom, [H] | 86.6 |
| C-C | O=[C]Nc1nnsn1 + [CH2]NOCC(=O)c1cnc2cccnc2c1 | 87.4 |
| C-N | O=[C]CNOCC(=O)c1cnc2cccnc2c1 + [NH]c1nnsn1 | 92.0 |
| C-C | O=[C]CONCC(=O)Nc1nnsn1 + [c]1cnc2cccnc2c1 | 101.6 |
| N-H | O=C(CNOCC(=O)c1cnc2cccnc2c1)[N]c1nnsn1 + hydrogen atom, [H] | 106.4 |
| C-H | O=C(CNOCC(=O)c1cnc2cc[c]nc2c1)Nc1nnsn1 + hydrogen atom, [H] | 107.1 |
| C-H | O=C(CNOCC(=O)c1[c]nc2cccnc2c1)Nc1nnsn1 + hydrogen atom, [H] | 108.2 |
| C-H | O=C(CNOCC(=O)c1cnc2c[c]cnc2c1)Nc1nnsn1 + hydrogen atom, [H] | 113.5 |
| C-H | O=C(CNOCC(=O)c1[c]c2ncccc2nc1)Nc1nnsn1 + hydrogen atom, [H] | 113.7 |
| C-H | O=C(CNOCC(=O)c1cnc2[c]ccnc2c1)Nc1nnsn1 + hydrogen atom, [H] | 114.6 |
| C-N | [NH]C(=O)CNOCC(=O)c1cnc2cccnc2c1 + [c]1nnsn1 | 119.3 |